**Reaction thermochemistry (calculated, gas phase, 298.15 K, ±0.7 kcal/mol)**

{"reaction": "NC(=O)CNC(=O)CO + chlorine, ClCl ⇌ NC(=O)C(Cl)NC(=O)CO + hydrogen chloride, Cl", "delta_h_kcal_per_mol": -28.5, "delta_g_kcal_per_mol": -27.8}
{"reaction": "NC(=O)CNC(=O)COc1ccccc1 + water, O ⇌ NCC(N)=O + O=C(O)COc1ccccc1", "delta_h_kcal_per_mol": 10.1, "delta_g_kcal_per_mol": 7.4}
{"reaction": "NC(=O)CNC(=O)Cc1ccccc1 + methane, C ⇌ CC(=O)NCC(N)=O + toluene, Cc1ccccc1", "delta_h_kcal_per_mol": 3.4, "delta_g_kcal_per_mol": -0.4}
{"reaction": "NCC(=O)NCCC(=O)O + methylamine, CN ⇌ CNC(=O)CCNC(=O)CN + water, O", "delta_h_kcal_per_mol": -6.7, "delta_g_kcal_per_mol": -6.1}
{"reaction": "NCC(=O)NCO + chlorine, ClCl ⇌ NC(Cl)C(=O)NCO + hydrogen chloride, Cl", "delta_h_kcal_per_mol": -30.9, "delta_g_kcal_per_mol": -30.4}
{"reaction": "NCC(=O)NCc1ccc(C(F)(F)F)cc1 + nitric acid, O[N+](=O)[O-] ⇌ NCC(=O)NCc1ccc(C(F)(F)F)c([N+](=O)[O-])c1 + water, O", "delta_h_kcal_per_mol": -22.5, "delta_g_kcal_per_mol": -20.6}
{"reaction": "NCC(=O)NCc1ccc(F)cc1 + chlorine, ClCl ⇌ NCC(=O)NCc1ccc(F)c(Cl)c1 + hydrogen chloride, Cl", "delta_h_kcal_per_mol": -26.8, "delta_g_kcal_per_mol": -26.1}
{"reaction": "NCC(=O)NCc1ccc([N+](=O)[O-])cc1 + chlorine, ClCl ⇌ NC(Cl)C(=O)NCc1ccc([N+](=O)[O-])cc1 + hydrogen chloride, Cl", "delta_h_kcal_per_mol": -29.1, "delta_g_kcal_per_mol": -28.0}
{"reaction": "NCCC(=O)NCBr + methane, C ⇌ CCCN + O=CNCBr", "delta_h_kcal_per_mol": 13.6, "delta_g_kcal_per_mol": 10.7}
{"reaction": "NCCC(=O)NCC(F)(F)F + chlorine, ClCl ⇌ NC(Cl)CC(=O)NCC(F)(F)F + hydrogen chloride, Cl", "delta_h_kcal_per_mol": -33.5, "delta_g_kcal_per_mol": -32.8}
{"reaction": "NCCC(=O)NCC(N)=O + methane, C ⇌ CCNC(=O)CCN + formamide, NC=O", "delta_h_kcal_per_mol": 10.7, "delta_g_kcal_per_mol": 7.5}
{"reaction": "NCCC(=O)NCC1CC1 + water, O ⇌ aminomethylcyclopropane, NCC1CC1 + NCCC(=O)O", "delta_h_kcal_per_mol": 7.0, "delta_g_kcal_per_mol": 5.1}